Bond dissociation enthalpies, calculated (isolated molecules, 298.15 K, some bonds left out, ±0.7 kcal/mol)

C(=Nc1ccccc1SC12CCCCC1CSCC2)C1CCC1

bond  radicals formed                               bond dissociation enthalpy (kcal/mol)
C-H   [c]1cccc(SC23CCCCC2CSCC3)c1N=CC1CCC1 + [H]    114.0
C-H   [c]1ccc(N=CC2CCC2)c(SC23CCCCC2CSCC3)c1 + [H]  113.4
C-H   [c]1ccc(SC23CCCCC2CSCC3)c(N=CC2CCC2)c1 + [H]  112.9
C-H   [c]1cccc(N=CC2CCC2)c1SC12CCCCC1CSCC2 + [H]    112.2
C-H   [CH]1CCC1C=Nc1ccccc1SC12CCCCC1CSCC2 + [H]     100.7
C-H   [C](=Nc1ccccc1SC12CCCCC1CSCC2)C1CCC1 + [H]    100.7
C-H   [CH]1CC(C=Nc2ccccc2SC23CCCCC2CSCC3)C1 + [H]   100.4
C-H   [CH]1CCCC2(Sc3ccccc3N=CC3CCC3)CCSCC12 + [H]   99.1
C-H   [CH]1CCC2(Sc3ccccc3N=CC3CCC3)CCSCC2C1 + [H]   99.0
C-H   [CH]1CCC2CSCCC2(Sc2ccccc2N=CC2CCC2)C1 + [H]   98.5
C-H   [CH]1CSCC2CCCCC12Sc1ccccc1N=CC1CCC1 + [H]     98.0
C-H   [CH]1CCCC2CSCCC12Sc1ccccc1N=CC1CCC1 + [H]     97.5
C-H   C(=Nc1ccccc1SC12CCCC[C]1CSCC2)C1CCC1 + [H]    95.4
C-C   [CH]=Nc1ccccc1SC12CCCCC1CSCC2 + [CH]1CCC1     92.9
C-H   [CH]1CC2(Sc3ccccc3N=CC3CCC3)CCCCC2CS1 + [H]   92.6
C-H   [CH]1SCCC2(Sc3ccccc3N=CC3CCC3)CCCCC12 + [H]   92.6
C-N   [N]=CC1CCC1 + [c]1ccccc1SC12CCCCC1CSCC2       90.7
C-H   C(=Nc1ccccc1SC12CCCCC1CSCC2)[C]1CCC1 + [H]    87.7
C-S   [c]1ccccc1N=CC1CCC1 + [S]C12CCCCC1CSCC2       87.5
C-S   [S]c1ccccc1N=CC1CCC1 + C1CCC2CSCC[C]2C1       64.0

O=C(O)C1CCCC(c2ccccc2)N1

bond  radicals formed                    bond dissociation enthalpy (kcal/mol)
C-H   O=C(O)C1CCCC(c2cc[c]cc2)N1 + [H]   112.9
C-H   O=C(O)C1CCCC(c2[c]cccc2)N1 + [H]   112.8
C-H   O=C(O)C1CCCC(c2c[c]ccc2)N1 + [H]   112.6
C-O   O=[C]C1CCCC(c2ccccc2)N1 + [OH]     107.9
C-H   O=C(O)C1CC[CH]C(c2ccccc2)N1 + [H]  100.9
C-H   O=C(O)C1[CH]CCC(c2ccccc2)N1 + [H]  100.8
C-H   O=C(O)C1C[CH]CC(c2ccccc2)N1 + [H]  99.0
C-C   O=C(O)C1CCC[CH]N1 + [c]1ccccc1     96.6
N-H   O=C(O)C1CCCC(c2ccccc2)[N]1 + [H]   94.6
C-C   O=[C]O + [CH]1CCCC(c2ccccc2)N1     84.9
C-H   O=C(O)C1CCC[C](c2ccccc2)N1 + [H]   82.6